Geometry (calculated, isolated molecules, Å, at the energy minimum):

29
C11H14N2OS
C 0.8410 0.6763 3.4552
H -2.2895 -1.0332 -0.8365
H 1.4580 1.3089 4.0748
H -2.7807 1.0979 -1.2360
C 2.5822 -0.3966 -2.5331
H -1.6333 2.2047 -2.0039
H -1.3997 -3.0714 2.8201
C 0.4005 1.8206 -0.6027
N -0.8781 1.1843 -0.3765
H 3.0243 -1.3741 -2.3450
C -0.3469 0.0164 1.7240
C 1.6784 -0.0035 -1.3905
C -1.7793 -1.0235 0.1136
H -1.4933 0.4707 -2.2893
H 0.9796 1.7852 0.3148
C -0.9833 0.0708 0.4546
C -1.7434 1.2276 -1.5393
H -2.5542 -2.9524 0.6241
C -1.9283 -2.1348 0.9534
C -0.5045 -1.1180 2.5379
C -1.2894 -2.2140 2.1737
S 0.3598 -0.8890 4.0166
O 1.1284 1.2717 -1.6825
H 0.2148 2.8542 -0.8869
H 3.3814 0.3319 -2.6529
H 2.0180 -0.4439 -3.4626
H 0.8798 -0.7404 -1.2607
N 0.4215 1.0262 2.2839
H 2.2365 0.0476 -0.4484

Structure: CCOCN(C)c1cccc2scnc12

25
C8H13N3O
H -3.8263 0.3003 2.0749
H 0.4209 -1.4301 -0.4712
C 1.9815 -2.3732 -1.6190
N -0.0429 0.3863 1.8767
H 1.4558 -2.2948 -2.5687
H -0.0497 1.7646 -2.2848
H 2.0053 -1.3840 0.3044
N -0.0560 1.1734 -0.3077
C -0.7406 0.0127 2.9452
O 1.7517 -0.0462 -1.2438
H 1.8079 -3.3660 -1.2070
C -2.7471 0.3355 1.9974
C -2.1519 0.7463 0.8250
C -0.7745 1.4830 -1.5270
N -2.0613 -0.0403 3.0866
H 3.0469 -2.2537 -1.8046
H 1.7825 1.9139 -0.8942
H -2.7512 1.0352 -0.0227
C 1.3760 1.0255 -0.4156
H 1.7767 0.9131 0.5890
C -0.7436 0.7648 0.7970
H -1.3344 0.6229 -1.9001
H -0.1542 -0.2859 3.8048
C 1.4931 -1.3164 -0.6599
H -1.4645 2.3129 -1.3748

Structure: CCOCN(C)c1ccncn1

32
C9H14N8O
C 0.3373 -0.4296 -2.3126
C -0.0443 -0.7379 -3.5533
H -2.7426 1.9830 3.2958
H -0.4892 2.1466 3.4106
H 2.4777 -0.8547 3.6719
O 0.7460 0.7529 2.5192
H 0.6155 0.2293 0.4458
C 2.5183 -1.9903 -5.4361
N 1.5116 -2.0535 -6.3345
H 0.2178 2.5447 1.8200
H -2.7220 2.9674 1.8112
C -1.3804 0.8995 0.5074
C -0.5896 0.1229 -1.3480
H -3.5335 1.4025 1.8165
C -0.2352 1.7529 2.4233
N -1.4616 1.2538 1.8359
H 0.3595 0.2142 4.4676
H -1.0454 -0.6099 -3.9325
H -0.5496 -0.6843 3.2412
H 3.5245 -2.3026 -5.6443
N 2.1386 -1.5013 -4.2671
N 0.4552 -1.5902 -5.7198
C -2.6835 1.9501 2.2103
H 1.3630 -0.5931 -2.0125
C 1.5107 -1.2971 3.4428
N -2.3533 0.9413 -0.3717
H 1.5633 -1.7590 2.4582
C 0.4240 -0.2526 3.4799
N 0.8512 -1.2686 -4.4938
H 1.3020 -2.0768 4.1733
N -1.8429 0.4361 -1.5538
N -0.2430 0.4042 -0.0509

Structure: CCOCN(C)c1nnc(/C=C/n2ncnn2)[nH]1